Distorted molecules: calculated positions (bohr) and forces (hartree/bohr, ±0.00018); atoms in the order of the SMILES, hydrogens last

**O=C(Cc1ccco1)OCOc1ccccc1**

Energy above the relaxed shape: 0.2143 hartree

29
positions, forces
O 4.315 -0.295 3.756 -0.0075 0.0261 0.0674
C 4.272 -1.060 1.697 0.0384 0.0263 -0.0567
C 3.933 -3.576 0.936 0.0159 -0.0960 -0.0873
C 1.250 -4.093 0.472 -0.0383 -0.0179 -0.0446
C -0.606 -5.370 1.756 -0.0294 0.0382 -0.0227
C -2.987 -4.698 0.350 0.0188 -0.0311 0.0121
C -2.261 -3.583 -1.877 0.0061 -0.0408 0.0866
O 0.186 -3.269 -1.988 0.0617 0.0051 0.0540
O 4.810 0.319 -0.401 -0.0198 0.0511 0.0005
C 4.526 3.044 -0.023 0.0207 0.0001 -0.1483
O 2.582 4.323 -1.736 0.0282 -0.0585 0.0578
C 0.065 3.644 -1.002 0.0816 0.0238 0.0133
C -0.544 2.636 1.320 -0.1010 -0.0579 0.0427
C -3.352 1.967 1.850 0.1099 0.1726 -0.2378
C -5.213 3.253 -0.063 0.0964 -0.0573 0.0385
C -4.329 4.054 -2.336 0.0625 0.0490 -0.0531
C -1.454 4.577 -2.712 -0.1294 0.0041 -0.0800
H 5.250 -4.351 -1.030 -0.0390 0.0331 0.0600
H 4.368 -4.876 2.366 0.0138 -0.0133 0.0249
H -0.662 -6.409 3.556 0.0094 0.0120 -0.0122
H -4.779 -5.425 1.094 0.0053 0.0108 -0.0148
H -3.118 -2.929 -3.397 -0.0484 0.0259 -0.0637
H 6.270 3.987 -0.641 -0.0063 -0.0100 -0.0005
H 4.191 3.492 1.709 -0.0266 0.0194 0.1100
H 0.727 1.786 2.704 0.0013 0.0103 -0.0094
H -3.955 1.222 3.281 -0.0611 -0.0848 0.1607
H -6.976 2.554 0.093 -0.0652 -0.0097 0.0073
H -5.509 4.630 -4.106 0.0156 -0.0126 0.0425
H -0.778 5.355 -4.703 -0.0135 -0.0181 0.0525

**N#C[C@H]1C=C[C@H](Cl)C=C1**

Energy above the relaxed shape: 0.0458 hartree

15
positions, forces
N 5.420 3.513 -1.034 0.0851 0.0422 -0.0443
C 3.752 2.635 -0.088 -0.1147 -0.0494 0.0457
C 1.319 1.524 1.061 0.0523 0.0119 0.0202
C -1.012 2.345 -0.364 0.0635 -0.0347 0.0381
C -2.587 0.731 -1.260 0.0256 -0.0738 0.0011
C -2.137 -2.202 -1.059 -0.0016 0.0839 0.0617
Cl -4.960 -3.185 0.598 0.0046 -0.0116 0.0041
C 0.307 -2.850 0.333 -0.0975 -0.0767 -0.0472
C 1.816 -1.325 1.333 0.0315 0.0969 0.0218
H 1.446 2.447 3.003 -0.0115 -0.0137 -0.0189
H -1.093 4.231 -0.563 -0.0131 0.0641 -0.0090
H -4.063 1.422 -2.258 -0.0506 0.0098 -0.0305
H -2.329 -2.941 -2.806 0.0002 -0.0305 -0.0550
H 0.405 -4.850 0.575 0.0113 -0.0121 0.0010
H 3.480 -1.854 2.288 0.0148 -0.0062 0.0110

**O=[N+]([O-])c1ccc([C@@H]2CCC=C2[C@H]2CO2)cc1**

Energy above the relaxed shape: 0.0171 hartree

30
positions, forces
O -9.266 -1.344 2.500 -0.0053 -0.0029 0.0050
N -8.453 -2.123 0.475 0.0495 0.0400 0.0528
O -9.652 -2.923 -1.189 -0.0480 -0.0341 -0.0594
C -5.713 -1.838 0.084 0.0095 0.0035 0.0223
C -4.244 -0.751 1.999 0.0093 0.0021 -0.0166
C -1.630 -0.464 1.548 -0.0229 0.0030 0.0165
C -0.524 -1.272 -0.667 -0.0223 -0.0041 -0.0101
C 2.217 -0.957 -1.048 0.0302 -0.0085 -0.0157
C 3.809 -2.628 0.774 0.0089 0.0099 0.0026
C 6.274 -1.128 1.326 -0.0299 0.0243 -0.0103
C 5.443 1.597 0.773 0.0115 -0.0169 -0.0010
C 3.321 1.644 -0.564 -0.0207 0.0118 -0.0011
C 1.964 3.922 -1.527 0.0245 0.0050 0.0435
C 0.780 5.736 0.246 -0.0061 0.0012 -0.0071
O 3.142 6.335 -0.965 -0.0115 -0.0116 0.0008
C -2.104 -2.381 -2.509 0.0278 0.0083 0.0111
C -4.637 -2.678 -2.127 -0.0332 -0.0173 -0.0355
H -5.134 -0.005 3.673 0.0004 -0.0030 0.0012
H -0.474 0.443 2.968 -0.0002 0.0001 0.0014
H 2.672 -1.472 -3.050 -0.0032 0.0024 0.0124
H 2.724 -2.899 2.502 0.0017 0.0010 0.0015
H 4.209 -4.460 0.002 -0.0004 -0.0099 -0.0047
H 7.795 -1.588 0.081 0.0102 -0.0074 -0.0108
H 6.963 -1.298 3.201 0.0040 -0.0062 0.0190
H 6.605 3.224 1.174 -0.0016 0.0018 0.0012
H 1.211 3.738 -3.340 -0.0125 0.0014 -0.0283
H 0.852 5.378 2.321 -0.0001 0.0042 -0.0206
H -0.838 6.813 -0.549 0.0118 -0.0063 0.0135
H -1.211 -2.979 -4.218 0.0002 -0.0045 -0.0102
H -5.869 -3.531 -3.672 0.0182 0.0127 0.0264

**CC#C/C=C/C=N/C#N**

Energy above the relaxed shape: 0.0790 hartree

15
positions, forces
C 3.267 -6.635 0.222 0.0619 0.0441 -0.0246
C 2.397 -3.946 -0.141 0.1245 -0.3474 0.0557
C 1.672 -2.054 -0.473 -0.1288 0.3443 -0.0542
C 0.787 0.575 -0.819 -0.0354 -0.0412 0.0494
C -1.294 1.493 0.528 0.0807 0.0088 -0.0678
C -2.066 4.018 0.155 0.1009 0.0274 -0.0998
N -3.988 4.916 1.016 -0.1027 0.0621 0.0600
C -4.688 7.408 0.680 0.0341 -0.0850 -0.0019
N -5.240 9.432 0.218 -0.0179 0.0518 -0.0056
H 5.337 -6.751 0.867 -0.0288 0.0093 -0.0104
H 3.215 -7.747 -1.478 -0.0033 0.0026 -0.0119
H 2.321 -7.643 1.546 -0.0374 -0.0223 0.0430
H 1.932 1.647 -2.037 0.0050 0.0198 -0.0137
H -2.307 0.488 1.770 -0.0327 -0.0438 0.0423
H -0.866 5.262 -1.393 -0.0201 -0.0307 0.0395

**CC(=O)C(=O)C=O**

Energy above the relaxed shape: 0.2519 hartree

11
positions, forces
C 2.200 1.741 -2.203 -0.0731 -0.1407 0.0157
C 0.329 1.553 0.200 -0.0322 0.0424 -0.0034
O -0.703 3.308 1.420 0.0394 -0.0535 -0.0406
C -0.063 -1.393 1.175 -0.7068 0.5991 0.0048
O 1.328 -2.536 1.251 0.7139 -0.6010 0.0271
C -2.968 -1.919 2.533 0.1064 0.0704 -0.0969
O -4.580 -1.060 1.341 -0.0859 0.0338 -0.0374
H 3.691 0.219 -1.695 -0.0125 0.0404 -0.0178
H 2.422 3.485 -2.868 0.0287 0.0710 -0.0168
H 0.942 0.657 -4.097 0.0341 0.0280 0.0604
H -3.116 -3.146 3.850 -0.0120 -0.0899 0.1049

**FC(F)(F)O[C@@H]1CC[C@H]1[C@H]1CO1**

Energy above the relaxed shape: 0.0198 hartree

21
positions, forces
F -3.942 -4.097 -2.039 -0.0059 0.0008 -0.0071
C -4.368 -1.629 -2.534 0.0335 -0.0156 0.0116
F -6.631 -1.325 -3.388 -0.0171 -0.0002 -0.0145
F -2.648 -0.998 -4.314 -0.0085 -0.0004 -0.0031
O -4.107 -0.259 -0.474 -0.0002 0.0158 0.0270
C -1.804 -0.477 0.945 0.0301 0.0497 -0.0327
C -1.588 1.194 3.295 -0.0152 -0.0160 0.0028
C 1.239 1.840 2.607 -0.0503 -0.0046 -0.0063
C 0.619 1.110 -0.212 -0.0282 -0.0132 0.0554
C 2.535 -0.319 -1.558 -0.0170 -0.0055 -0.0489
C 5.166 -0.176 -0.986 0.0553 0.0367 0.0132
O 3.789 -2.269 -0.231 -0.0083 -0.0244 0.0127
H -1.273 -2.375 1.198 0.0027 -0.0254 0.0055
H -2.145 0.199 5.051 0.0119 0.0076 -0.0056
H -2.892 2.782 3.112 0.0060 0.0029 -0.0028
H 1.660 3.765 3.072 0.0117 0.0069 -0.0020
H 2.413 0.477 3.493 0.0162 -0.0075 0.0053
H -0.139 2.713 -1.182 -0.0014 0.0083 -0.0111
H 1.968 -0.845 -3.513 0.0076 0.0019 0.0146
H 6.655 -0.451 -2.411 -0.0111 -0.0026 0.0034
H 5.853 1.105 0.584 -0.0119 -0.0153 -0.0173

**CN(C)/C=C/C=N\OC(F)(F)F**

Energy above the relaxed shape: 0.0096 hartree

21
positions, forces
C 0.051 5.766 -3.037 -0.0163 0.0012 0.0025
N -0.812 3.704 -1.482 0.0009 -0.0224 0.0191
C -1.416 4.295 1.140 0.0172 -0.0330 0.0089
C 0.024 1.290 -2.020 -0.0125 0.0325 0.0143
C 0.134 -0.695 -0.433 -0.0093 0.0089 0.0037
C 0.794 -3.095 -1.439 0.0094 -0.0139 0.0119
N 0.980 -5.193 -0.202 0.0068 -0.0077 -0.0245
O 0.364 -4.920 2.358 -0.0103 0.0200 0.0022
C 0.592 -7.157 3.528 -0.0331 0.0054 0.0225
F 2.895 -7.967 3.533 0.0185 -0.0164 -0.0015
F -0.970 -8.926 2.571 0.0145 0.0092 0.0084
F -0.107 -6.708 5.979 0.0050 -0.0078 -0.0246
H 1.803 6.560 -2.363 0.0095 0.0030 0.0003
H 0.220 5.092 -4.955 0.0041 0.0006 -0.0050
H -1.400 7.234 -3.004 0.0030 0.0006 -0.0014
H -2.210 6.107 1.232 -0.0124 0.0248 0.0011
H -2.742 2.901 1.962 0.0034 0.0077 -0.0101
H 0.258 4.231 2.428 -0.0059 0.0021 -0.0119
H 0.502 1.149 -3.944 0.0090 -0.0090 -0.0224
H -0.446 -0.484 1.515 0.0037 -0.0042 -0.0015
H 1.387 -3.250 -3.417 -0.0053 -0.0017 0.0079

**COc1ccc(NC(=O)N[C@@H]2CO2)cc1**

Energy above the relaxed shape: 0.0698 hartree

27
positions, forces
C 0.349 -6.249 7.461 -0.0747 0.0563 0.0796
O 1.170 -3.742 7.277 0.0031 -0.0105 -0.0127
C 0.912 -2.806 4.937 -0.0124 0.0506 -0.0179
C 1.672 -0.331 4.682 0.0109 0.0438 -0.0410
C 1.342 1.109 2.350 -0.0020 -0.0386 0.0056
C 0.248 -0.142 0.209 0.0150 0.0117 0.0185
N 0.127 1.375 -2.124 -0.0102 -0.0843 0.0666
C -0.861 0.322 -4.187 -0.0086 0.0777 -0.0697
O -1.699 -1.688 -4.788 0.0034 -0.0296 0.0188
N -0.961 2.333 -6.128 0.0290 -0.0660 0.0526
C -1.248 4.710 -5.363 -0.0221 0.0827 -0.0125
C -0.065 6.814 -6.869 0.0068 -0.0429 -0.0367
O 0.937 6.045 -4.555 0.0210 0.0071 0.0138
C -0.555 -2.777 0.534 -0.0012 0.0784 -0.0540
C -0.396 -3.766 2.849 0.0013 -0.0839 0.0421
H -1.794 -6.304 7.373 0.0253 -0.0057 -0.0083
H 1.266 -7.430 6.376 0.0419 -0.0601 -0.0669
H 0.812 -6.686 9.369 0.0016 -0.0105 0.0167
H 2.693 0.609 6.176 -0.0024 -0.0011 0.0050
H 2.096 3.068 2.208 -0.0089 -0.0183 0.0020
H 0.810 3.105 -2.039 0.0079 0.0155 -0.0061
H -1.590 1.655 -7.686 -0.0195 -0.0088 -0.0431
H -2.871 5.313 -4.235 0.0018 -0.0078 0.0003
H 0.972 6.107 -8.625 -0.0103 0.0120 0.0278
H -0.861 8.647 -7.094 -0.0065 0.0114 0.0084
H -1.473 -3.700 -1.073 0.0061 0.0011 0.0113
H -1.078 -5.763 2.997 0.0038 0.0197 -0.0003